Calculated isomers (isolated molecules, 298.15 K)

C8H11BrO3 (±2 kJ/mol)

isomer	enthalpy above the lowest of these (kJ/mol)
COC(CBr)(OC)c1ccco1	0.0
C=C[C@@H](OC/C=C\Br)C(=O)OC	28.3

C16H25NO (±1.2 kJ/mol)

isomer	enthalpy above the lowest of these (kJ/mol)
C[C@@H]1CC[C@](CCO)(CCCc2ccccc2)N1	0.0
C[C@@H]1CC[C@@](CCO)(CCCc2ccccc2)N1	4.7

C4H9NO2 (±1.4 kJ/mol)

isomer	enthalpy above the lowest of these (kJ/mol)
CC(=O)NCCO	0.0
CC(=O)CNCO	66.6
COCNCC=O	139.6
CO/C=C\OCN	189.0
CN(C)[C@@H]1COO1	419.5

C11H15NS (±1 kJ/mol)

isomer	enthalpy above the lowest of these (kJ/mol)
CN(C)/C=C(\c1cccs1)C1CC1	0.0
CN(C)/C=C(/c1cccs1)C1CC1	0.3